Relaxed molecules: calculated positions (pm); atoms in no particular order

atom  x (pm)  y (pm)  z (pm)
H1    365.5   40.2    119.7
O2    149.9   -51.3   -82.2
H3    123.5   15.2    238.7
C4    -101.0  78.5    -21.6
H5    -238.6  -81.1   15.2
C6    88.2    16.8    136.3
C7    -167.8  -52.7   -62.7
H8    385.8   -86.9   -3.6
C9    324.9   -52.6   79.3
H10   -27.5   104.4   -98.4
C11   -34.0   65.8    111.0
N12   -242.9  -27.3   -185.6
H13   -310.7  -100.2  -202.4
O14   -199.2  179.8   -10.1
H15   -94.1   101.2   194.1
C16   183.1   -30.8   33.2
H17   -180.2  -26.3   -265.1
H18   -91.8   -130.4  -71.8
H19   326.6   -126.1  159.8
H20   -259.6  163.5   -83.9

Bonds of each atom but hydrogen, with their lengths:
O2: C16 121.8
C4: C7 152.9, H10 109.4, C11 149.1, O14 141.6
C6: H3 108.3, C11 134.1, C16 148.0
C7: C4 152.9, H5 109.0, N12 146.3, H18 109.1
C9: H1 109.1, H8 108.4, C16 150.7, H19 109.0
C11: C4 149.1, C6 134.1, H15 108.5
N12: C7 146.3, H13 101.0, H17 101.3
O14: C4 141.6, H20 96.7
C16: O2 121.8, C6 148.0, C9 150.7

Double bonds: O2=C16, C6=C11

C4 [C@H]: H10, O14, C7 anticlockwise seen from C11
C6=C11 Z: C16 and C4 on the same side

SMILES: CC(=O)/C=C\[C@H](O)CN

Atoms in the order of the SMILES: C9, C16, O2, C6, C11, C4, O14, C7, N12

---

atom  x (pm)  y (pm)  z (pm)
C1    13.8    -99.5   -125.4
N2    -22.3   177.3   164.6
C3    20.3    -53.2   113.3
N4    -1.3    44.9    205.5
H5    23.1    -203.7  -98.9
O6    108.1   -51.5   -220.7
H7    59.4    233.8   184.5
C8    -30.9   -57.2   -257.2
H9    -32.1   80.3    -26.9
H10   -101.7  215.2   214.0
H11   -79.0   39.4    -267.7
S12   73.5    -202.5  162.7
N13   -9.5    -17.2   -13.2
H14   34.6    24.7    297.4
H15   -56.2   -131.0  -332.2

Bonds of each atom but hydrogen, with their lengths:
C1: H5 107.9, O6 142.4, C8 145.5, N13 141.1
N2: N4 140.2, H7 101.3, H10 100.9
C3: N4 136.3, S12 166.0, N13 134.9
N4: N2 140.2, C3 136.3, H14 100.7
O6: C1 142.4, C8 143.8
C8: C1 145.5, O6 143.8, H11 108.4, H15 108.2
S12: C3 166.0
N13: C1 141.1, C3 134.9, H9 101.0

Double bond: C3=S12

SMILES: NNC(=S)N[C@H]1CO1

Atoms in the order of the SMILES: N2, N4, C3, S12, N13, C1, C8, O6

---

atom  x (pm)  y (pm)  z (pm)
C1    103.8   60.5    -86.7
H2    -114.1  -264.3  -17.0
F3    -313.8  -5.0    -4.3
H4    -238.5  -219.5  -134.8
H5    273.4   -60.1   218.7
C6    -168.8  -180.7  -61.0
H7    117.3   45.1    -193.7
C8    106.4   204.4   -49.9
H9    13.0    374.3   30.2
O10   -37.3   -102.9  -246.0
C11   5.1     269.1   7.4
H12   -87.8   218.9   30.4
H13   103.6   -19.9   180.7
O14   205.9   -176.9  -30.5
H15   229.0   108.4   179.9
C16   -245.3  -110.3  47.9
C17   -67.7   -94.1   -130.8
S18   243.9   -34.9   -11.3
C19   207.7   3.7     160.1
O20   -14.2   -3.4    -43.9
H21   -183.5  -72.9   129.1
F22   -336.9  -195.8  100.0
H23   198.4   256.3   -74.3

Bonds of each atom but hydrogen, with their lengths:
C1: H7 108.9, C8 148.6, S18 185.5, O20 140.9
F3: C16 136.0
C6: H2 109.2, H4 108.7, C16 150.6, C17 150.3
C8: C1 148.6, C11 133.2, H23 108.4
O10: C17 119.5
C11: C8 133.2, H9 107.9, H12 108.1
O14: S18 148.2
C16: F3 136.0, C6 150.6, H21 108.7, F22 135.7
C17: C6 150.3, O10 119.5, O20 136.5
S18: C1 185.5, O14 148.2, C19 179.4
C19: H5 108.7, H13 108.7, H15 108.7, S18 179.4
O20: C1 140.9, C17 136.5
F22: C16 135.7

Double bonds: C8=C11, O10=C17, O14=S18

C1 [C@H]: H7, O20, S18 anticlockwise seen from C8

SMILES: C=C[C@H](OC(=O)CC(F)F)[S@@](C)=O

Atoms in the order of the SMILES: C11, C8, C1, O20, C17, O10, C6, C16, F22, F3, S18, C19, O14

---

atom  x (pm)  y (pm)  z (pm)
C1    -108.2  252.6   50.2
P2    -191.1  -92.4   168.5
H3    -66.3   118.1   -194.7
C4    225.5   12.2    -124.2
C5    -197.5  153.9   45.1
H6    -36.5   -105.3  353.3
C7    -135.1  -254.3  102.8
C8    478.6   18.2    -196.3
H9    -302.0  173.5   66.1
H10   49.0    -57.5   204.8
H11   -3.5    234.1   30.2
C12   -163.4  10.9    15.7
O13   -31.2   -4.9    -32.2
H14   -131.6  -326.1  184.6
H15   -138.3  353.6   74.0
H16   143.6   37.6    -315.9
C17   -41.9   -44.1   263.4
C18   362.0   15.7    -164.8
C19   -19.7   21.8    -170.3
H20   -234.6  -28.6   -58.4
H21   -72.8   -55.3   -227.8
H22   -207.1  -290.8  29.5
H23   -50.1   60.2    293.7
H24   -36.8   -246.9  56.6
H25   580.9   20.7    -224.6
H26   204.8   -0.9    -18.9
C27   123.7   24.4    -210.4

Bonds of each atom but hydrogen, with their lengths:
C1: C5 133.2, H11 108.2, H15 108.0
P2: C7 183.5, C12 186.5, C17 183.3
C4: C18 142.5, H26 108.1, C27 133.9
C5: C1 133.2, H9 108.4, C12 149.9
C7: P2 183.5, H14 108.9, H22 109.0, H24 108.9
C8: C18 120.8, H25 106.2
C12: P2 186.5, C5 149.9, O13 141.5, H20 110.1
O13: C12 141.5, C19 141.1
C17: P2 183.3, H6 108.9, H10 109.0, H23 108.9
C18: C4 142.5, C8 120.8
C19: H3 109.7, O13 141.1, H21 109.9, C27 148.9
C27: C4 133.9, H16 108.2, C19 148.9

Double bonds: C1=C5, C4=C27
Triple bond: C8#C18

C12 [C@H]: H20, C5, P2 anticlockwise seen from O13
C4=C27 E: C18 and C19 on opposite sides

SMILES: C#C/C=C/CO[C@H](C=C)P(C)C

Atoms in the order of the SMILES: C8, C18, C4, C27, C19, O13, C12, C5, C1, P2, C17, C7

---

atom  x (pm)  y (pm)  z (pm)
H1    -63.1   -257.8  -110.6
C2    -101.6  -11.2   -315.4
C3    -18.5   -94.2   17.3
C4    35.3    130.5   115.2
F5    254.9   189.1   157.2
C6    -42.6   50.6    41.9
C7    -102.2  -157.8  -93.1
O8    59.3    -161.1  81.7
F9    142.0   94.3    318.4
H10   -100.5  47.6    -403.8
H11   203.1   -3.8    156.3
C12   -103.2  -78.8   -215.8
H13   -204.2  -167.7  -55.2
H14   8.6     234.8   127.6
H15   -129.9  92.8    -5.9
C16   162.5   92.6    184.0

Bonds of each atom but hydrogen, with their lengths:
C2: H10 106.2, C12 120.4
C3: C6 148.8, C7 152.4, O8 121.1
C4: C6 133.5, H14 108.4, C16 149.5
F5: C16 136.3
C6: C3 148.8, C4 133.5, H15 108.1
C7: H1 108.8, C3 152.4, C12 145.9, H13 109.3
O8: C3 121.1
F9: C16 136.0
C12: C2 120.4, C7 145.9
C16: C4 149.5, F5 136.3, F9 136.0, H11 108.2

Double bonds: C3=O8, C4=C6
Triple bond: C2#C12

C6=C4 Z: C3 and C16 on the same side

SMILES: C#CCC(=O)/C=C\C(F)F

Atoms in the order of the SMILES: C2, C12, C7, C3, O8, C6, C4, C16, F5, F9

---

atom  x (pm)  y (pm)  z (pm)
H1    -73.1   253.9   187.9
C2    43.9    83.8    128.6
F3    31.8    -307.4  -136.8
O4    -32.7   -118.5  -38.8
F5    -176.1  -269.6  -95.5
H6    111.0   97.1    213.5
C7    -21.3   216.7   99.6
H8    -32.6   10.8    155.2
C9    -62.5   -213.4  -130.4
F10   -75.3   -162.3  -252.6
H11   140.5   -78.3   -148.5
C12   84.8    -47.5   -61.0
N13   124.5   44.0    14.4
H14   52.2    289.5   65.8
F15   -114.9  201.2   -1.4

Bonds of each atom but hydrogen, with their lengths:
C2: H6 109.0, C7 150.8, H8 109.0, N13 145.3
F3: C9 133.3
O4: C9 135.2, C12 139.1
F5: C9 131.5
C7: H1 108.9, C2 150.8, H14 108.8, F15 138.6
C9: F3 133.3, O4 135.2, F5 131.5, F10 133.1
F10: C9 133.1
C12: O4 139.1, H11 108.2, N13 125.0
N13: C2 145.3, C12 125.0
F15: C7 138.6

Double bond: C12=N13

N13=C12 Z: C2 and O4 on the same side

SMILES: FCC/N=C\OC(F)(F)F

Atoms in the order of the SMILES: F15, C7, C2, N13, C12, O4, C9, F10, F3, F5